**Conformers (computed, gas phase, atoms numbered as in the SMILES, hydrogens last, from a machine-learned potential, ±0.1 kcal/mol)**

CCc1cc(N)cc(-c2ccccc2)n1:

conformer,shape,relative energy (kcal/mol)
1,C1-C2-C3-C4 109°; C4-C5-N6-H22 -25°; C7-C8-C9-C10 -153°,0.00
2,C1-C2-C3-C4 111°; C4-C5-N6-H22 -24°; C7-C8-C9-C10 154°,0.02
3,C1-C2-C3-C4 112°; C4-C5-N6-H22 159°; C7-C8-C9-C10 29°,0.07

CCc1cc(NC(C)=O)cc([N+](=O)[O-])n1:

conformer,shape,relative energy (kcal/mol)
1,C1-C2-C3-C4 -110°; C4-C5-N6-C7 1°; C5-N6-C7-C8 177°; C10-C11-N12-O13 -179°,0.00
2,C1-C2-C3-C4 -118°; C4-C5-N6-C7 -1°; C5-N6-C7-C8 -178°; C10-C11-N12-O13 179°,0.02
3,C1-C2-C3-C4 157°; C4-C5-N6-C7 -1°; C5-N6-C7-C8 -178°; C10-C11-N12-O13 -180°,0.59
4,C1-C2-C3-C4 -113°; C4-C5-N6-C7 179°; C5-N6-C7-C8 178°; C10-C11-N12-O13 171°,1.17
5,C1-C2-C3-C4 -114°; C4-C5-N6-C7 178°; C5-N6-C7-C8 179°; C10-C11-N12-O13 -176°,1.25

CCc1cc(O)nc(SC)c1:

conformer,shape,relative energy (kcal/mol)
1,C1-C2-C3-C4 90°; C4-C5-O6-H18 180°; N7-C8-S9-C10 1°,0.00
2,C1-C2-C3-C4 15°; C4-C5-O6-H18 -180°; N7-C8-S9-C10 0°,0.66

CN(C)c1cc(Br)cc(N(C)C)n1:

conformer,shape,relative energy (kcal/mol)
1,C1-N2-C4-C5 165°; C8-C9-N10-C11 14°,0.00
2,C1-N2-C4-C5 13°; C8-C9-N10-C11 -14°,0.02